Reaction energies (computed, isolated molecules, 298.15 K, ±1.7 to 4 kJ/mol)

| reaction | type | heat of reaction (kJ/mol) | Gibbs energy of reaction (kJ/mol) |
| --- | --- | --- | --- |
| COC=NOC(=O)CCOC + methane (C) -> CCOC + COC=NOC(C)=O | exchange of groups with methane | 9.1 | -3.3 |
| COC=NOC(=O)CCOC + methane (C) -> CCC(=O)ON=COC + dimethyl ether (COC) | exchange of groups with methane | 21.7 | 13.0 |
| COC=NOC(=O)CCOC + chlorine (ClCl) -> COC=NOC(=O)CCOCCl + hydrogen chloride (Cl) | chlorination of a saturated carbon | -133.7 | -131.8 |
| COC=NOC(=O)CCOC + hydrogen ([H][H]) -> COCCC(=O)ONCOC | hydrogenation of the C=N bond | -61.0 | -26.3 |
| O=C1OCC([SiH3])C1C(F)(F)F + chlorine (ClCl) -> O=C1OCC([SiH3])C1(Cl)C(F)(F)F + hydrogen chloride (Cl) | chlorination of a saturated carbon | -98.8 | -94.8 |
| O=C1OCC([SiH3])C1C(F)(F)F + methane (C) -> CC1C(=O)OCC1[SiH3] + fluoroform (FC(F)F) | exchange of groups with methane | 14.0 | 6.1 |
| O=C1OCC([SiH3])C1C(F)(F)F + chlorine (ClCl) -> O=C1OC(Cl)C([SiH3])C1C(F)(F)F + hydrogen chloride (Cl) | chlorination of a saturated carbon | -129.8 | -125.3 |
| SC#CCS + hydrogen ([H][H]) -> SC=CCS | hydrogenation of the C#C bond to C=C | -182.4 | -142.8 |
| SC#CCS + methane (C) -> mercaptoacetylene (C#CS) + CCS | exchange of groups with methane | 19.1 | 17.2 |
| SC#CCS + chlorine (ClCl) -> SC#CC(S)Cl + hydrogen chloride (Cl) | chlorination of a saturated carbon | -104.1 | -101.7 |
| SC#CCS + methane (C) -> CC#CS + methanethiol (CS) | exchange of groups with methane | 3.1 | -4.4 |
| NCC(=O)C=CC(O)CCl + hydrogen ([H][H]) -> NCC(O)C=CC(O)CCl | hydrogenation of the C=O bond | -62.4 | -21.2 |
| NCC(=O)C=CC(O)CCl + water (O) -> NCC(=O)C=CC(O)CO + hydrogen chloride (Cl) | exchange of chlorine for hydroxyl | 22.0 | 28.0 |
| NCC(=O)C=CC(O)CCl -> C=C(O)C=CC(=O)CN + hydrogen chloride (Cl) | loss of hydrogen chloride | 24.4 | -16.1 |
| NCC(=O)C=CC(O)CCl + hydrogen bromide (Br) -> NCC(=O)C(Br)CC(O)CCl | addition of hydrogen bromide to the C=C bond | -60.6 | -12.0 |
| COCC(=O)N=Cc1ccccc1 + chlorine (ClCl) -> COCC(=O)N=Cc1ccccc1Cl + hydrogen chloride (Cl) | chlorination of the aromatic ring | -115.5 | -113.0 |
| COCC(=O)N=Cc1ccccc1 + chlorine (ClCl) -> COCC(=O)N=Cc1ccc(Cl)cc1 + hydrogen chloride (Cl) | chlorination of the aromatic ring | -122.0 | -119.2 |
| COCC(=O)N=Cc1ccccc1 + nitric acid (O[N+](=O)[O-]) -> COCC(=O)N=Cc1ccccc1[N+](=O)[O-] + water (O) | nitration of the aromatic ring with nitric acid | -103.4 | -96.5 |
| COCC(=O)N=Cc1ccccc1 + chlorine (ClCl) -> COC(Cl)C(=O)N=Cc1ccccc1 + hydrogen chloride (Cl) | chlorination of a saturated carbon | -125.4 | -122.2 |
| CC(C#N)CN + water (O) -> CC(CN)C(N)=O | addition of water to the C≡N bond | -77.0 | -27.5 |
| CC(C#N)CN + chlorine (ClCl) -> CC(C#N)C(N)Cl + hydrogen chloride (Cl) | chlorination of a saturated carbon | -141.3 | -137.8 |
| CC(C#N)CN + chlorine (ClCl) -> CC(Cl)(C#N)CN + hydrogen chloride (Cl) | chlorination of a saturated carbon | -116.0 | -112.2 |
| CC(C#N)CN + methane (C) -> ethane (CC) + N#CCCN | exchange of groups with methane | 17.1 | 13.5 |
| O=C(O)C1C=CCOO1 + hydrogen bromide (Br) -> O=C(O)C1CC(Br)COO1 | addition of hydrogen bromide to the C=C bond | -74.8 | -28.7 |
| O=C(O)C1C=CCOO1 + water (O) -> O=C(O)C1OOCCC1O | addition of water to the C=C bond | -50.0 | -0.8 |
| O=C(O)C1C=CCOO1 + hydrogen chloride (Cl) -> O=C(O)C1CC(Cl)COO1 | addition of hydrogen chloride to the C=C bond | -60.0 | -14.6 |
| O=C(O)C1C=CCOO1 + chlorine (ClCl) -> O=C(O)C1C=CC(Cl)OO1 + hydrogen chloride (Cl) | chlorination of a saturated carbon | -125.0 | -122.9 |
| CSC(CCN)CCBr + chlorine (ClCl) -> CSC(CCBr)C(Cl)CN + hydrogen chloride (Cl) | chlorination of a saturated carbon | -128.9 | -125.1 |
| CSC(CCN)CCBr + ammonia (N) -> CSC(CCN)CCN + hydrogen bromide (Br) | exchange of bromine for amino | 28.3 | 28.9 |
| CSC(CCN)CCBr -> C=CC(CCN)SC + hydrogen bromide (Br) | loss of hydrogen bromide | 67.3 | 22.0 |
| CSC(CCN)CCBr + hydrogen chloride (Cl) -> CSC(CCN)CCCl + hydrogen bromide (Br) | exchange of bromine for chlorine | 5.3 | 5.3 |
| Cc1nc(Cc2ccccc2)co1 + methane (C) -> toluene (Cc1ccccc1) + Cc1coc(C)n1 | exchange of groups with methane | 11.2 | -1.3 |
| Cc1nc(Cc2ccccc2)co1 + chlorine (ClCl) -> Cc1nc(C(Cl)c2ccccc2)co1 + hydrogen chloride (Cl) | chlorination of a saturated carbon | -114.6 | -111.8 |
| Cc1nc(Cc2ccccc2)co1 + nitric acid (O[N+](=O)[O-]) -> Cc1nc(Cc2ccccc2[N+](=O)[O-])co1 + water (O) | nitration of the aromatic ring with nitric acid | -119.6 | -111.0 |
| Cc1nc(Cc2ccccc2)co1 + chlorine (ClCl) -> Cc1nc(Cc2ccccc2)c(Cl)o1 + hydrogen chloride (Cl) | chlorination of the aromatic ring | -107.0 | -103.7 |
| Fc1ccc2nnoc2n1 + chlorine (ClCl) -> Fc1nc2onnc2cc1Cl + hydrogen chloride (Cl) | chlorination of the aromatic ring | -100.9 | -98.9 |
| Fc1ccc2nnoc2n1 + nitric acid (O[N+](=O)[O-]) -> O=[N+]([O-])c1cc2nnoc2nc1F + water (O) | nitration of the aromatic ring with nitric acid | -80.1 | -75.1 |
| Fc1ccc2nnoc2n1 + chlorine (ClCl) -> Fc1cc(Cl)c2nnoc2n1 + hydrogen chloride (Cl) | chlorination of the aromatic ring | -109.7 | -107.8 |
| Fc1ccc2nnoc2n1 + nitric acid (O[N+](=O)[O-]) -> O=[N+]([O-])c1cc(F)nc2onnc12 + water (O) | nitration of the aromatic ring with nitric acid | -82.3 | -77.0 |
| Cc1ccc(C(C)C)o1 + chlorine (ClCl) -> Cc1oc(C(C)C)cc1Cl + hydrogen chloride (Cl) | chlorination of the aromatic ring | -113.4 | -112.3 |
| Cc1ccc(C(C)C)o1 + chlorine (ClCl) -> Cc1ccc(C(C)CCl)o1 + hydrogen chloride (Cl) | chlorination of a saturated carbon | -118.7 | -117.4 |
| Cc1ccc(C(C)C)o1 + nitric acid (O[N+](=O)[O-]) -> Cc1oc(C(C)C)cc1[N+](=O)[O-] + water (O) | nitration of the aromatic ring with nitric acid | -122.0 | -117.8 |
| Cc1ccc(C(C)C)o1 + chlorine (ClCl) -> CC(C)c1ccc(CCl)o1 + hydrogen chloride (Cl) | chlorination of a saturated carbon | -109.9 | -107.6 |
| Sc1cccc2cc[nH]c12 + nitric acid (O[N+](=O)[O-]) -> O=[N+]([O-])c1cc2cccc(S)c2[nH]1 + water (O) | nitration of the aromatic ring with nitric acid | -121.7 | -116.1 |
| Sc1cccc2cc[nH]c12 + chlorine (ClCl) -> Sc1cc(Cl)cc2cc[nH]c12 + hydrogen chloride (Cl) | chlorination of the aromatic ring | -121.0 | -119.5 |
| Sc1cccc2cc[nH]c12 + nitric acid (O[N+](=O)[O-]) -> O=[N+]([O-])c1ccc(S)c2[nH]ccc12 + water (O) | nitration of the aromatic ring with nitric acid | -126.7 | -122.9 |
| Sc1cccc2cc[nH]c12 + chlorine (ClCl) -> Sc1cccc2cc(Cl)[nH]c12 + hydrogen chloride (Cl) | chlorination of the aromatic ring | -114.6 | -113.2 |